## Reaction enthalpies from bond strengths (computed, isolated molecules, 298.15 K, bond dissociation enthalpies in kJ/mol, machine-learned potential, ±2 kJ/mol)

CSc1noc(C)n1 + hydrogen chloride, Cl → CSc1noc(Cl)n1 + methane, C; broken C-C in CSc1noc(C)n1 479, Cl-H in hydrogen chloride, Cl 431; formed C-Cl in CSc1noc(Cl)n1 414, C-H in methane, C 438; ΔH 910 - 852 = 58 kJ/mol

CSc1nsnc1NO + chlorine, ClCl → hydrogen chloride, Cl + ONc1nsnc1SCCl; broken H-C in CSc1nsnc1NO 399, Cl-Cl in chlorine, ClCl 242; formed H-Cl in hydrogen chloride, Cl 431, C-Cl in ONc1nsnc1SCCl 317; ΔH 641 - 748 = -107 kJ/mol

CSc1snnc1C + chlorine, ClCl → hydrogen chloride, Cl + CSc1snnc1CCl; broken H-C in CSc1snnc1C 380, Cl-Cl in chlorine, ClCl 242; formed H-Cl in hydrogen chloride, Cl 431, C-Cl in CSc1snnc1CCl 299; ΔH 622 - 730 = -108 kJ/mol